Conformers (calculated, isolated molecules, atoms numbered as in the SMILES, hydrogens last, from a machine-learned potential, ±0.004 eV)

COc1ccc(/C=N\OC(=O)CS(C)(=O)=O)cc1:

conformer	shape	energy above the lowest (eV)
1	C1-O2-C3-C4 0°; C5-C6-C7-N8 -25°; C7-N8-O9-C10 157°; N8-O9-C10-O11 -7°; O9-C10-C12-S13 97°	0.000
2	C1-O2-C3-C4 180°; C5-C6-C7-N8 -25°; C7-N8-O9-C10 158°; N8-O9-C10-O11 -7°; O9-C10-C12-S13 97°	0.016
3	C1-O2-C3-C4 -179°; C5-C6-C7-N8 -174°; C7-N8-O9-C10 167°; N8-O9-C10-O11 180°; O9-C10-C12-S13 -95°	0.060
4	C1-O2-C3-C4 -178°; C5-C6-C7-N8 -146°; C7-N8-O9-C10 84°; N8-O9-C10-O11 -11°; O9-C10-C12-S13 97°	0.074

Cc1cc(OC(=O)c2cccc(C)c2CO)c(S(=O)(=O)CBr)cn1:

conformer	shape	energy above the lowest (eV)
1	C3-C4-O5-C6 -117°; C4-O5-C6-O7 5°; O5-C6-C8-C9 -30°; C12-C14-C15-O16 -95°; C14-C15-O16-H37 -68°; hydrogen bond O16-H···O7 2.09 Å	0.000
2	C3-C4-O5-C6 -89°; C4-O5-C6-O7 9°; O5-C6-C8-C9 -31°; C12-C14-C15-O16 -95°; C14-C15-O16-H37 -74°; hydrogen bond O16-H···O7 2.11 Å	0.060
3	C3-C4-O5-C6 -94°; C4-O5-C6-O7 6°; O5-C6-C8-C9 3°; C12-C14-C15-O16 101°; C14-C15-O16-H37 75°; hydrogen bond O16-H···O7 2.12 Å	0.075
4	C3-C4-O5-C6 -40°; C4-O5-C6-O7 4°; O5-C6-C8-C9 30°; C12-C14-C15-O16 -125°; C14-C15-O16-H37 -90°; hydrogen bond O16-H···O7 2.07 Å	0.124